# Reaction energies, computed (isolated molecules, 298.15 K, ±0.6 kcal/mol)

| reaction | type | heat of reaction (kcal/mol) | ΔG (kcal/mol) |
| --- | --- | --- | --- |
| N#CC1CCN(F)C1 + chlorine, ClCl -> N#CC1CN(F)CC1Cl + hydrogen chloride, Cl | chlorination of a saturated carbon | -26.4 | -25.7 |
| N#CC1CCN(F)C1 + methane, C -> hydrogen cyanide, C#N + CC1CCN(F)C1 | exchange of groups with methane | 8.7 | 8.3 |
| N#CC1CCN(F)C1 + chlorine, ClCl -> N#CC1(Cl)CCN(F)C1 + hydrogen chloride, Cl | chlorination of a saturated carbon | -20.9 | -20.3 |
| N#CC1CCN(F)C1 + water, O -> NC(=O)C1CCN(F)C1 | addition of water to the C≡N bond | -18.9 | -7.9 |